Effects of one substituent (calculated, gas phase, 298.15 K, ±0.5 kcal/mol)

Bond dissociation enthalpy

substituent,molecule,product,bond dissociation enthalpy (kcal/mol)
vinyl,C=CCNC(=O)COS(C)(=O)=O,C=C[CH]NC(=O)COS(C)(=O)=O + [H],79.2
aminomethyl,CS(=O)(=O)OCC(=O)NCCN,CS(=O)(=O)OCC(=O)N[CH]CN + [H],92.9
H,CNC(=O)COS(C)(=O)=O,[CH2]NC(=O)COS(C)(=O)=O + [H],94.0
trifluoromethyl,CS(=O)(=O)OCC(=O)NCC(F)(F)F,CS(=O)(=O)OCC(=O)N[CH]C(F)(F)F + [H],95.6
isopropyl,CC(C)CNC(=O)COS(C)(=O)=O,CC(C)[CH]NC(=O)COS(C)(=O)=O + [H],95.9
fluoro,CS(=O)(=O)OCC(=O)NCF,CS(=O)(=O)OCC(=O)N[CH]F + [H],99.0
acetoxy,CC(=O)OCNC(=O)COS(C)(=O)=O,CC(=O)O[CH]NC(=O)COS(C)(=O)=O + [H],100.1

substituent,molecule,product,bond dissociation enthalpy (kcal/mol)
silyl,O=NC(C[SiH3])CCl,[N]=O + [SiH3]C[CH]CCl,35.8
dimethylphosphino,CP(C)CC(CCl)N=O,CP(C)C[CH]CCl + [N]=O,36.1
trifluoromethoxy,O=NC(CCl)COC(F)(F)F,[N]=O + FC(F)(F)OC[CH]CCl,37.0
H,CC(CCl)N=O,C[CH]CCl + [N]=O,37.3
4-methylphenyl,Cc1ccc(CC(CCl)N=O)cc1,Cc1ccc(C[CH]CCl)cc1 + [N]=O,37.9
ethynyl,C#CCC(CCl)N=O,C#CC[CH]CCl + [N]=O,38.2

Deprotonation enthalpy

substituent,molecule,product,deprotonation enthalpy (kcal/mol)
nitro,O=C1CCCCN1[N+](=O)[O-],O=C1[CH-]CCCN1[N+](=O)[O-],355.5
cyano,N#CN1CCCCC1=O,N#CN1CCC[CH-]C1=O,356.3
methylsulfonyl,CS(=O)(=O)N1CCCCC1=O,CS(=O)(=O)N1CCC[CH-]C1=O,357.0
formyl,O=CN1CCCCC1=O,O=CN1CCC[CH-]C1=O,357.1
carbamoyl,NC(=O)N1CCCCC1=O,NC(=O)N1CCC[CH-]C1=O,358.3
acetyl,CC(=O)N1CCCCC1=O,CC(=O)N1CCC[CH-]C1=O,359.5
acetoxy,CC(=O)ON1CCCCC1=O,CC(=O)ON1CCC[CH-]C1=O,363.2
methoxycarbonyl,COC(=O)N1CCCCC1=O,COC(=O)N1CCC[CH-]C1=O,363.3
acetamido,CC(=O)NN1CCCCC1=O,CC(=O)NN1CCC[CH-]C1=O,364.0
trifluoromethyl,O=C1CCCCN1C(F)(F)F,O=C1[CH-]CCCN1C(F)(F)F,364.2
bromo,O=C1CCCCN1Br,O=C1[CH-]CCCN1Br,366.2
ethynyl,C#CN1CCCCC1=O,C#CN1CCC[CH-]C1=O,366.4
chloro,O=C1CCCCN1Cl,O=C1[CH-]CCCN1Cl,366.6
hydroxy,O=C1CCCCN1O,O=C1[CH-]CCCN1O,366.7
vinyl,C=CN1CCCCC1=O,C=CN1CCC[CH-]C1=O,367.6
phenyl,O=C1CCCCN1c1ccccc1,O=C1[CH-]CCCN1c1ccccc1,368.0
hydroxymethyl,O=C1CCCCN1CO,O=C1[CH-]CCCN1CO,368.1
fluoro,O=C1CCCCN1F,O=C1[CH-]CCCN1F,368.5
methylthio,CSN1CCCCC1=O,CSN1CCC[CH-]C1=O,369.6
benzyl,O=C1CCCCN1Cc1ccccc1,O=C1[CH-]CCCN1Cc1ccccc1,372.4
aminomethyl,NCN1CCCCC1=O,NCN1CCC[CH-]C1=O,372.6
amino,NN1CCCCC1=O,NN1CCC[CH-]C1=O,373.3
dimethylamino,CN(C)N1CCCCC1=O,CN(C)N1CCC[CH-]C1=O,373.8
methoxy,CON1CCCCC1=O,CON1CCC[CH-]C1=O,373.8
tert-butyl,CC(C)(C)N1CCCCC1=O,CC(C)(C)N1CCC[CH-]C1=O,375.4
isopropyl,CC(C)N1CCCCC1=O,CC(C)N1CCC[CH-]C1=O,376.2
H,O=C1CCCCN1,O=C1[CH-]CCCN1,376.7
methyl,CN1CCCCC1=O,CN1CCC[CH-]C1=O,376.9
ethyl,CCN1CCCCC1=O,CCN1CCC[CH-]C1=O,377.1
cyclopropyl,O=C1CCCCN1C1CC1,O=C1[CH-]CCCN1C1CC1,377.3